Vibrations (computed, isolated molecules, harmonic):

COC(=O)COC(=O)NCC(N)=O, C6H10N2O5:

Harmonic vibrations (cm^-1): 27, 29, 46, 59, 86, 136, 153, 164, 216, 225, 280, 326, 340, 362, 390, 422, 443, 532, 567, 576, 664, 693, 722, 762, 794, 885, 910, 915, 1022, 1026, 1060, 1090, 1145, 1187, 1195, 1220, 1250, 1276, 1302, 1321, 1361, 1415, 1420, 1467, 1475, 1482, 1498, 1509, 1570, 1634, 1767, 1777, 1825, 3069, 3074, 3095, 3154, 3155, 3160, 3186, 3548, 3672, 3712
Zero-point energy: 471.6 kJ/mol
Entropy at 298.15 K (vibrations below 60 cm^-1 counted as 60): 496.7 J/(mol K)
Rotational constants (GHz): 2.469, 0.313, 0.309

O/N=C/c1cnns1, C3H3N3OS:

Harmonic vibrations (cm^-1): 93, 125, 165, 348, 386, 411, 430, 557, 601, 643, 748, 760, 862, 901, 944, 1012, 1127, 1238, 1266, 1300, 1315, 1434, 1540, 1668, 3141, 3242, 3835
Zero-point energy: 180.0 kJ/mol
Entropy at 298.15 K (vibrations below 60 cm^-1 counted as 60): 354.5 J/(mol K)
Rotational constants (GHz): 5.468, 1.030, 0.867

O/N=C\c1cnns1, C3H3N3OS:

Harmonic vibrations (cm^-1): 84, 171, 190, 312, 398, 484, 510, 608, 653, 659, 744, 808, 864, 898, 904, 957, 1139, 1231, 1265, 1297, 1338, 1384, 1508, 1676, 3198, 3237, 3835
Zero-point energy: 181.6 kJ/mol
Entropy at 298.15 K (vibrations below 60 cm^-1 counted as 60): 348.4 J/(mol K)
Rotational constants (GHz): 4.381, 1.406, 1.064

CO[C@@H]1OCOO1, C3H6O4:

Harmonic vibrations (cm^-1): 90, 137, 183, 286, 337, 491, 581, 739, 814, 853, 952, 1013, 1048, 1074, 1142, 1159, 1166, 1189, 1243, 1248, 1321, 1395, 1422, 1485, 1502, 1522, 1532, 3022, 3047, 3053, 3100, 3147, 3166
Zero-point energy: 265.9 kJ/mol
Entropy at 298.15 K (vibrations below 60 cm^-1 counted as 60): 338.5 J/(mol K)
Rotational constants (GHz): 6.159, 2.190, 1.887

CN(C)[C@@]1(N)CO[C@H]2N[C@H]21, C6H13N3O:

Harmonic vibrations (cm^-1): 84, 121, 198, 233, 245, 257, 277, 294, 366, 404, 410, 460, 491, 553, 645, 732, 793, 828, 850, 872, 937, 961, 980, 1022, 1052, 1063, 1073, 1109, 1118, 1143, 1160, 1188, 1196, 1207, 1247, 1259, 1276, 1315, 1326, 1342, 1404, 1419, 1442, 1472, 1493, 1506, 1512, 1526, 1532, 1655, 2962, 3004, 3053, 3086, 3089, 3125, 3128, 3132, 3171, 3221, 3488, 3516, 3572
Zero-point energy: 529.9 kJ/mol
Entropy at 298.15 K (vibrations below 60 cm^-1 counted as 60): 397.2 J/(mol K)
Rotational constants (GHz): 2.300, 1.153, 1.022